**Calculated heats of reaction (isolated molecules, 298.15 K, from a machine-learned potential, ±4 kJ/mol)**

reaction: ΔH (kJ/mol)
- O=CCNC(=O)OCCc1ccccc1 + C ⇌ CCc1ccccc1 + COC(=O)NCC=O: 25.0
- O=CCNC(=O)OCCc1ccccc1 + O ⇌ O=CCNC(=O)O + OCCc1ccccc1: 14.1
- O=CCNC(=O)OCCc1ccccc1 + ClCl ⇌ O=CCNC(=O)OC(Cl)Cc1ccccc1 + Cl: -130.1
- O=CCNC(=O)OCCc1ccccc1 + OO ⇌ O=C(O)CNC(=O)OCCc1ccccc1 + O: -369.7